# Computed reaction enthalpies from bond strengths (gas phase, 298.15 K, bond dissociation enthalpies in kJ/mol, machine-learned potential, ±2 kJ/mol)

N#Cc1nc(-c2ccccc2)co1 + C → Cc1nc(-c2ccccc2)co1 + C#N
Broken: C-C in N#Cc1nc(-c2ccccc2)co1 558, C-H in C 438
Formed: C-C in Cc1nc(-c2ccccc2)co1 476, C-H in C#N 528
ΔH = 996 - 1004 = -8 kJ/mol

O=[N+]([O-])c1nccc(F)n1 + CCl → C + O=[N+]([O-])c1ncc(Cl)c(F)n1
Broken: H-C in O=[N+]([O-])c1nccc(F)n1 492, C-Cl in CCl 350
Formed: H-C in C 438, C-Cl in O=[N+]([O-])c1ncc(Cl)c(F)n1 405
ΔH = 842 - 843 = -1 kJ/mol